Calculated electron affinities of radicals (isolated molecules, 298.15 K, from a machine-learned potential, ±0.02 eV)

radical: anion | electron affinity (eV)
CSc1cccc(NCC[NH])c1: CSc1cccc(NCC[NH-])c1 | 1.442
CSc1cccc([N]CCc2ccccc2)c1: CSc1cccc([N-]CCc2ccccc2)c1 | 1.838
CSc1cccc([N]CCN)c1: CSc1cccc([N-]CCN)c1 | 1.977